Reaction thermochemistry (calculated, isolated molecules, 298.15 K, ±2 kJ/mol)

reaction: type; heat of reaction (kJ/mol)
ON=C(O)CC1CO1 + O (water) -> OCC(O)CC(O)=NO: opening of the epoxide with water; -92.9
ON=C(O)CCF + ClCl (chlorine) -> ON=C(O)C(Cl)CF + Cl (hydrogen chloride): chlorination of a saturated carbon; -105.3
ON=C(O)CF + C (methane) -> CCF + OC=NO: exchange of groups with methane; 15.6
ON=C(O)C[SiH3] + [H][H] (hydrogen) -> ONC(O)C[SiH3]: hydrogenation of the C=N bond; -31.2
ON=CCBr + Cl (hydrogen chloride) -> ON=CCCl + Br (hydrogen bromide): exchange of bromine for chlorine; 10.9
ON=CCC(F)(F)F + C (methane) -> CC(F)(F)F + CC=NO: exchange of groups with methane; -2.7